Calculated reaction energies (gas phase, 298.15 K, machine-learned potential, ±0.7 kcal/mol):

{"reaction": "C#CCC=COCBr + chlorine, ClCl ⇌ C#CC(Cl)C=COCBr + hydrogen chloride, Cl", "reaction_enthalpy_kcal_per_mol": -25.8, "delta_g_kcal_per_mol": -25.4}
{"reaction": "C#CCC=COCBr + hydrogen bromide, Br ⇌ C#CCC(Br)COCBr", "reaction_enthalpy_kcal_per_mol": -16.3, "delta_g_kcal_per_mol": -5.5}
{"reaction": "C#CCC=COCBr + hydrogen chloride, Cl ⇌ C#CCCC(Cl)OCBr", "reaction_enthalpy_kcal_per_mol": -17.9, "delta_g_kcal_per_mol": -7.5}
{"reaction": "C#CCC=COCBr + water, O ⇌ C#CCC(O)COCBr", "reaction_enthalpy_kcal_per_mol": -11.7, "delta_g_kcal_per_mol": -0.8}
{"reaction": "C#CCC=COCBr + hydrogen bromide, Br ⇌ C#CCCC(Br)OCBr", "reaction_enthalpy_kcal_per_mol": -19.9, "delta_g_kcal_per_mol": -9.0}
{"reaction": "C#CCC=COCBr + methane, C ⇌ propyne, C#CC + CC=COCBr", "reaction_enthalpy_kcal_per_mol": 1.0, "delta_g_kcal_per_mol": -1.2}
{"reaction": "C#CCC=COCBr + bromine, BrBr ⇌ C#CCC(Br)C(Br)OCBr", "reaction_enthalpy_kcal_per_mol": -27.3, "delta_g_kcal_per_mol": -15.7}
{"reaction": "C#CCC=COCBr + ammonia, N ⇌ C#CCC=COCN + hydrogen bromide, Br", "reaction_enthalpy_kcal_per_mol": -0.7, "delta_g_kcal_per_mol": -0.7}
{"reaction": "CC(C)C(CO)NC(=O)c1ccccc1 + chlorine, ClCl ⇌ CC(C)C(CO)NC(=O)c1cccc(Cl)c1 + hydrogen chloride, Cl", "reaction_enthalpy_kcal_per_mol": -28.2, "delta_g_kcal_per_mol": -27.9}
{"reaction": "CC(C)C(CO)NC(=O)c1ccccc1 ⇌ C=C(NC(=O)c1ccccc1)C(C)C + water, O", "reaction_enthalpy_kcal_per_mol": 8.6, "delta_g_kcal_per_mol": -3.6}
{"reaction": "CC(C)C(CO)NC(=O)c1ccccc1 + nitric acid, O[N+](=O)[O-] ⇌ CC(C)C(CO)NC(=O)c1ccccc1[N+](=O)[O-] + water, O", "reaction_enthalpy_kcal_per_mol": -25.0, "delta_g_kcal_per_mol": -23.4}
{"reaction": "CC(C)C(CO)NC(=O)c1ccccc1 + nitric acid, O[N+](=O)[O-] ⇌ CC(C)C(CO)NC(=O)c1cccc([N+](=O)[O-])c1 + water, O", "reaction_enthalpy_kcal_per_mol": -28.1, "delta_g_kcal_per_mol": -26.9}
{"reaction": "CC(C)C(CO)NC(=O)c1ccccc1 ⇌ CC(C)C(C=O)NC(=O)c1ccccc1 + hydrogen, [H][H]", "reaction_enthalpy_kcal_per_mol": 17.5, "delta_g_kcal_per_mol": 8.1}
{"reaction": "CC(C)C(CO)NC(=O)c1ccccc1 + chlorine, ClCl ⇌ CC(C)C(NC(=O)c1ccccc1)C(O)Cl + hydrogen chloride, Cl", "reaction_enthalpy_kcal_per_mol": -34.8, "delta_g_kcal_per_mol": -34.2}
{"reaction": "CC(C)C(CO)NC(=O)c1ccccc1 + water, O ⇌ CC(C)C(N)CO + benzoic acid, O=C(O)c1ccccc1", "reaction_enthalpy_kcal_per_mol": 5.5, "delta_g_kcal_per_mol": 3.0}
{"reaction": "CC(C)C(CO)NC(=O)c1ccccc1 + chlorine, ClCl ⇌ CC(C)C(CO)NC(=O)c1ccc(Cl)cc1 + hydrogen chloride, Cl", "reaction_enthalpy_kcal_per_mol": -28.3, "delta_g_kcal_per_mol": -28.2}